Reaction thermochemistry, computed (isolated molecules, 298.15 K, machine-learned potential, ±4 kJ/mol):

reaction: heat of reaction (kJ/mol)
- CC(=O)N(C=NO)c1nnco1 + O[N+](=O)[O-] = CC(=O)N(C=NO)c1nnc([N+](=O)[O-])o1 + O: -62.9